Bonds broken and formed, calculated (isolated molecules, 298.15 K, bond dissociation enthalpies in kJ/mol, from a machine-learned potential, ±2 kJ/mol)

ONC1CCCCN1 + methane, C -> CC1CCNC(NO)C1 + hydrogen, [H][H]: ΔH 49 kJ/mol
  broken: C-H in ONC1CCCCN1 414, C-H in methane, C 438
  formed: C-C in CC1CCNC(NO)C1 368, H-H in hydrogen, [H][H] 435